**Reaction energies, calculated (isolated molecules, 298.15 K, machine-learned potential, ±0.6 kcal/mol)**

reaction,reaction enthalpy (kcal/mol)
COC(=O)CN=CC(C)(C)C + C → CC(C)C + CC=NCC(=O)OC,4.9
COC(=O)CN=CC(C)(C)C + ClCl → COC(=O)C(Cl)N=CC(C)(C)C + Cl,-29.3
COC(=O)CN=CC(C)(C)C + ClCl → COC(=O)CN=CC(C)(C)CCl + Cl,-28.6
COC(=O)CN=CC(C)(C)C + [H][H] → COC(=O)CNCC(C)(C)C,-22.0
COC(=O)CN=CC1CC1 + O → CO + O=C(O)CN=CC1CC1,3.3
COC(=O)CN=CC1CC1 + C → C=NCC(=O)OC + CC1CC1,10.3
COC(=O)CN=CC1CC1 + [H][H] → CCCC=NCC(=O)OC,-34.8
COC(=O)CN=CC1CC1 + ClCl → COC(=O)C(Cl)N=CC1CC1 + Cl,-29.6
COC(=O)CN=CCC#N + O → CO + N#CCC=NCC(=O)O,5.3
COC(=O)CN=CCC#N + C → CN=CCC#N + COC(C)=O,0.7
COC(=O)CN=CCC#N + ClCl → COC(=O)CN=CC(Cl)C#N + Cl,-21.7
COC(=O)CN=CCC#N + C → C#N + CCC=NCC(=O)OC,7.3
COC(=O)CN=CN + ClCl → COC(=O)C(Cl)N=CN + Cl,-29.8
COC(=O)CN=CN + [H][H] → COC(=O)CNCN,-13.3
COC(=O)CN=CN + C → CCN=CN + COC=O,7.4
COC(=O)CN=CN + O → CO + NC=NCC(=O)O,3.5
COC(=O)CN=Cc1ccco1 + ClCl → COC(=O)C(Cl)N=Cc1ccco1 + Cl,-28.8
COC(=O)CN=Cc1ccco1 + ClCl → COC(=O)CN=Cc1cc(Cl)co1 + Cl,-25.7
COC(=O)CN=Cc1ccco1 + ClCl → O=C(CN=Cc1ccco1)OCCl + Cl,-26.6
COC(=O)CN=Cc1ccco1 + O[N+](=O)[O-] → COC(=O)CN=Cc1occc1[N+](=O)[O-] + O,-25.4
COC=NCCN + ClCl → NCCN=COCCl + Cl,-28.5
COC=NCCN + ClCl → COC=NCC(N)Cl + Cl,-36.3
COC=NCCN + [H][H] → COCNCCN,-13.1
COC=NCCN + C → CCN + CN=COC,5.5